# Enthalpies of isomers, computed (gas phase, 298.15 K, ±0.2 kcal/mol)

## C6H12Si

{"isomer": "C=CC/C=C\\C[SiH3]", "delta_h_relative_to_the_lowest_isomer_listed_kcal_per_mol": 0.7}
{"isomer": "C=CC/C=C/C[SiH3]", "delta_h_relative_to_the_lowest_isomer_listed_kcal_per_mol": 0.0}

## C9H10O

{"isomer": "O/C=C\\Cc1ccccc1", "delta_h_relative_to_the_lowest_isomer_listed_kcal_per_mol": 0.0}
{"isomer": "O/C=C/Cc1ccccc1", "delta_h_relative_to_the_lowest_isomer_listed_kcal_per_mol": 0.5}

## C4H6ClFO3

{"isomer": "O[C@H]1CO[C@@H](O)[C@@]1(F)Cl", "delta_h_relative_to_the_lowest_isomer_listed_kcal_per_mol": 0.0}
{"isomer": "O[C@H]1CO[C@H](O)[C@@]1(F)Cl", "delta_h_relative_to_the_lowest_isomer_listed_kcal_per_mol": 1.0}
{"isomer": "O[C@H]1CO[C@H](O)[C@]1(F)Cl", "delta_h_relative_to_the_lowest_isomer_listed_kcal_per_mol": 1.0}
{"isomer": "O[C@H]1CO[C@@H](O)[C@]1(F)Cl", "delta_h_relative_to_the_lowest_isomer_listed_kcal_per_mol": 0.1}

## C10H9F3O

{"isomer": "C#CC[C@@H]1C=C[C@H](OC(F)(F)F)C=C1", "delta_h_relative_to_the_lowest_isomer_listed_kcal_per_mol": 0.1}
{"isomer": "C#CC[C@@H]1C=C[C@@H](OC(F)(F)F)C=C1", "delta_h_relative_to_the_lowest_isomer_listed_kcal_per_mol": 0.0}